## Isomers of C6H11ClO2, computed (gas phase, 298.15 K, ±0.018 eV)

isomer: enthalpy above the lowest of these (eV)
- COCC/C(O)=C/CCl: 0.833
- COC/C=C(\O)CCCl: 0.810
- OCC/C=C/[C@@H](O)CCl: 0.685
- CC[C@@H](O)CC(=O)CCl: 0.000